**Proton affinity by substituent, computed (isolated molecules, 298.15 K, machine-learned potential, ±0.6 kcal/mol)**

{"substituent": "hydroxy", "molecule": "O=C(NCO)c1ccccc1", "product": "OCNC(=[OH+])c1ccccc1", "proton_affinity_kcal_per_mol": 211.5}
{"substituent": "ethynyl", "molecule": "C#CCNC(=O)c1ccccc1", "product": "C#CCNC(=[OH+])c1ccccc1", "proton_affinity_kcal_per_mol": 215.5}
{"substituent": "formyl", "molecule": "O=CCNC(=O)c1ccccc1", "product": "O=CCNC(=[OH+])c1ccccc1", "proton_affinity_kcal_per_mol": 215.6}
{"substituent": "ethyl", "molecule": "CCCNC(=O)c1ccccc1", "product": "CCCNC(=[OH+])c1ccccc1", "proton_affinity_kcal_per_mol": 219.5}
{"substituent": "isopropyl", "molecule": "CC(C)CNC(=O)c1ccccc1", "product": "CC(C)CNC(=[OH+])c1ccccc1", "proton_affinity_kcal_per_mol": 220.0}
{"substituent": "methoxycarbonyl", "molecule": "COC(=O)CNC(=O)c1ccccc1", "product": "COC(=O)CNC(=[OH+])c1ccccc1", "proton_affinity_kcal_per_mol": 220.1}
{"substituent": "cyclopropyl", "molecule": "O=C(NCC1CC1)c1ccccc1", "product": "[OH+]=C(NCC1CC1)c1ccccc1", "proton_affinity_kcal_per_mol": 220.8}
{"substituent": "phenyl", "molecule": "O=C(NCc1ccccc1)c1ccccc1", "product": "[OH+]=C(NCc1ccccc1)c1ccccc1", "proton_affinity_kcal_per_mol": 220.8}